# Electron affinities of radicals (computed, isolated molecules, 298.15 K, ±2 kJ/mol)

radical	anion	electron affinity (kJ/mol)
C#CC1CC1([N]O)B(O)O	C#CC1CC1([N-]O)B(O)O	101
C#CC1CC1([NH])OCC	C#CC1CC1([NH-])OCC	135
C#CC1CC(C(C)C)CCCC1COc1ccc2c(c1)C[N]CN2	C#CC1CC(C(C)C)CCCC1COc1ccc2c(c1)C[N-]CN2	136
C#CC1CC(C(C)C)CCCC1COc1ccc2c(c1)CNC[N]2	C#CC1CC(C(C)C)CCCC1COc1ccc2c(c1)CNC[N-]2	154
[C]#CC1CC1(N)OCC	[C-]#CC1CC1(N)OCC	297
[C]#CC1CC(OC)CS1	[C-]#CC1CC(OC)CS1	307
[C]#CC1CC(C(C)C)CCCC1COc1ccc2c(c1)CNCN2	[C-]#CC1CC(C(C)C)CCCC1COc1ccc2c(c1)CNCN2	309
[C]#CC1CC1(NO)B(O)O	[C-]#CC1CC1(NO)B(O)O	337
[C]#CC1CC(OCc2nnc[nH]2)C1Cl	[C-]#CC1CC(OCc2nnc[nH]2)C1Cl	352
C#CC1CC1(NO)B([O])O	C#CC1CC1(NO)B([O-])O	361
C#CC1CC(OCC2=NN=C[N]2)C1Cl	C#CC1CC(OCc2nnc[n-]2)C1Cl	378